**Calculated conformers of C#Cc1cc(O)cc(O)c1 (gas phase, atoms numbered as in the SMILES, hydrogens last, machine-learned potential, ±0.1 kcal/mol)**

conformer	shape	ΔE (kcal/mol)
1	C4-C5-O6-H13 0°; C7-C8-O9-H15 -179°	0.00
2	C4-C5-O6-H13 179°; C7-C8-O9-H15 -179°	0.09
3	C4-C5-O6-H13 -180°; C7-C8-O9-H15 0°	0.95